Reaction enthalpies from bond strengths, calculated (gas phase, 298.15 K, bond dissociation enthalpies in kJ/mol, machine-learned potential, ±3 kJ/mol):

CN(C)c1ccc2nc(CN)[nH]c2c1 + chloromethane, CCl -> ethylamine, CCN + CN(C)c1ccc2nc(Cl)[nH]c2c1
Broken: C-C in CN(C)c1ccc2nc(CN)[nH]c2c1 431.6, C-Cl in chloromethane, CCl 349.7
Formed: C-C in ethylamine, CCN 345.1, C-Cl in CN(C)c1ccc2nc(Cl)[nH]c2c1 410.4
ΔH = 781.3 - 755.5 = 25.8 kJ/mol